Molecules in contact, calculated (isolated molecules, best geometry found, against the relaxed molecules far apart, from a machine-learned potential, ±0.1 kcal/mol):

pair	energy gained on contact (kcal/mol)	closest contact
CS[SiH2]C[SiH3] with N (ammonia)	3.5	H···N 2.55 Å
C=C[C@@H](O)CN with Br (hydrogen bromide)	5.9	O···H 1.75 Å
C[S@@](=O)/C=N/N with CC(N)=O (acetamide)	15.3	O···H 1.93 Å